Enthalpies of homolysis, calculated (gas phase, 298.15 K, some bonds left out, from a machine-learned potential, ±2 kJ/mol)

Nc1cc([N+](=O)[O-])no1

bond	radicals formed	enthalpy of homolysis (kJ/mol)
C-N	Nc1c[c]no1 + O=[N+][O-]	288.8
N-H	[NH]c1cc([N+](=O)[O-])no1 + hydrogen atom ([H])	375.1
C-N	amino radical ([NH2]) + O=[N+]([O-])c1c[c]on1	481.4
C-H	Nc1[c]c([N+](=O)[O-])no1 + hydrogen atom ([H])	519.2

CC(=O)P(C)C

bond	radicals formed	enthalpy of homolysis (kJ/mol)
C-P	acetyl radical (C[C]=O) + C[P]C	255.2
C-P	C[P]C(C)=O + methyl radical ([CH3])	293.9
C-C	methyl radical ([CH3]) + CP(C)[C]=O	312.9
C-H	[CH2]C(=O)P(C)C + hydrogen atom ([H])	390.6
C-H	[CH2]P(C)C(C)=O + hydrogen atom ([H])	393.2

COC1(S(C)(=O)=O)CS1

bond	radicals formed	enthalpy of homolysis (kJ/mol)
C-S	CO[C]1CS1 + C[S](=O)=O	284.9
C-S	COC1([S](=O)=O)CS1 + methyl radical ([CH3])	300.7
C-O	methoxy radical (C[O]) + CS(=O)(=O)[C]1CS1	369.5
C-H	[CH2]OC1(S(C)(=O)=O)CS1 + hydrogen atom ([H])	415.8
C-H	COC1(S(C)(=O)=O)[CH]S1 + hydrogen atom ([H])	424.5
C-H	[CH2]S(=O)(=O)C1(OC)CS1 + hydrogen atom ([H])	437.5

CNC(=O)C(N)CF

bond	radicals formed	enthalpy of homolysis (kJ/mol)
C-C	CNC(=O)[CH]N + [CH2]F	320.1
C-C	CN[C]=O + N[CH]CF	340.0
C-H	CNC(=O)[C](N)CF + hydrogen atom ([H])	350.9
C-N	CNC(=O)[CH]CF + amino radical ([NH2])	354.8
C-H	[CH2]NC(=O)C(N)CF + hydrogen atom ([H])	390.2
C-N	methyl radical ([CH3]) + [NH]C(=O)C(N)CF	409.5
C-N	C[NH] + NC([C]=O)CF	413.9
N-H	CNC(=O)C([NH])CF + hydrogen atom ([H])	421.1
C-H	CNC(=O)C(N)[CH]F + hydrogen atom ([H])	422.5
N-H	C[N]C(=O)C(N)CF + hydrogen atom ([H])	457.1
C-F	[CH2]C(N)C(=O)NC + fluorine atom ([F])	475.1

FCC1CCC1F

bond	radicals formed	enthalpy of homolysis (kJ/mol)
C-C	[CH2]F + FC1[CH]CC1	393.8
C-H	F[CH]C1CCC1F + hydrogen atom ([H])	413.2
C-H	FCC1CC[C]1F + hydrogen atom ([H])	421.1
C-H	FC[C]1CCC1F + hydrogen atom ([H])	422.8
C-H	FCC1C[CH]C1F + hydrogen atom ([H])	425.3
C-H	FCC1[CH]CC1F + hydrogen atom ([H])	425.7
C-F	fluorine atom ([F]) + [CH2]C1CCC1F	469.4
C-F	FCC1[CH]CC1 + fluorine atom ([F])	489.8

CC(=O)COCC1CC1

bond	radicals formed	enthalpy of homolysis (kJ/mol)
C-O	[CH2]C(C)=O + [O]CC1CC1	327.3
C-C	acetyl radical (C[C]=O) + [CH2]OCC1CC1	330.8
C-O	CC(=O)C[O] + [CH2]C1CC1	345.4
C-H	CC(=O)[CH]OCC1CC1 + hydrogen atom ([H])	351.4
C-C	methyl radical ([CH3]) + O=[C]COCC1CC1	353.7
C-H	CC(=O)CO[CH]C1CC1 + hydrogen atom ([H])	393.3
C-H	[CH2]C(=O)COCC1CC1 + hydrogen atom ([H])	399.9
C-C	[CH2]OCC(C)=O + [CH]1CC1	403.2
C-H	CC(=O)COC[C]1CC1 + hydrogen atom ([H])	449.0
C-H	CC(=O)COCC1[CH]C1 + hydrogen atom ([H])	455.9

CC(=O)c1nsnc1S

bond	radicals formed	enthalpy of homolysis (kJ/mol)
S-H	CC(=O)c1nsnc1[S] + hydrogen atom ([H])	365.5
C-C	methyl radical ([CH3]) + O=[C]c1nsnc1S	375.4
C-S	CC(=O)c1[c]nsn1 + sulfanyl radical ([SH])	383.4
C-H	[CH2]C(=O)c1nsnc1S + hydrogen atom ([H])	401.6
C-C	acetyl radical (C[C]=O) + Sc1[c]nsn1	420.0

OB(O)C1CCCSC1

bond	radicals formed	enthalpy of homolysis (kJ/mol)
C-H	OB(O)[C]1CCCSC1 + hydrogen atom ([H])	381.4
C-H	OB(O)C1[CH]SCCC1 + hydrogen atom ([H])	388.5
C-H	OB(O)C1CC[CH]SC1 + hydrogen atom ([H])	392.8
C-H	OB(O)C1[CH]CCSC1 + hydrogen atom ([H])	407.4
C-H	OB(O)C1C[CH]CSC1 + hydrogen atom ([H])	410.2
C-B	O[B]O + [CH]1CCCSC1	412.9
O-H	[O]B(O)C1CCCSC1 + hydrogen atom ([H])	458.0
B-O	hydroxyl radical ([OH]) + O[B]C1CCCSC1	619.4